Relaxed molecules, calculated positions (bohr). Atoms in the order of the SMILES, hydrogens last

22
C10H11Cl
C -3.950 2.018 -6.525
C -2.284 2.203 -4.334
C -0.911 2.353 -2.519
C 0.743 2.493 -0.291
C 2.905 0.659 -0.520
C 3.392 -1.148 1.159
C 1.821 -1.626 3.466
C 0.633 -4.258 3.397
Cl 2.971 -6.693 3.510
C -0.259 0.279 3.762
C -0.758 2.093 2.090
H -3.807 3.703 -7.697
H -3.455 0.388 -7.677
H -5.908 1.812 -5.933
H 1.524 4.412 -0.240
H 4.092 0.865 -2.175
H 4.980 -2.402 0.859
H 3.035 -1.566 5.139
H -0.436 -4.526 1.665
H -0.592 -4.552 5.018
H -1.423 0.118 5.440
H -2.315 3.380 2.411

SMILES: CC#C[C@@H]1C=C[C@H](CCl)C=C1

---

31
C13H13F3OS
C -3.791 -5.523 3.347
C -5.322 -5.000 1.413
C -4.684 -5.347 -1.318
C -2.208 -6.709 -1.844
O -1.869 -7.190 -4.440
S -4.775 -2.309 -2.978
C -2.429 -0.674 -1.334
C -1.011 1.126 -2.418
C 0.833 2.707 -1.092
C 0.974 2.842 1.550
C 2.786 4.321 2.718
C 4.483 5.718 1.265
C 6.414 7.307 2.589
F 7.878 5.914 4.117
F 5.331 9.072 4.050
F 7.943 8.507 0.980
C 4.355 5.636 -1.350
C 2.535 4.140 -2.511
H -4.407 -5.218 5.269
H -1.914 -6.284 3.081
H -7.184 -4.231 1.784
H -6.203 -6.390 -2.250
H -0.629 -5.613 -1.075
H -2.229 -8.543 -0.909
H -2.033 -5.596 -5.304
H -2.264 -1.130 0.657
H -1.198 1.456 -4.431
H -0.357 1.807 2.702
H 2.877 4.412 4.756
H 5.662 6.725 -2.475
H 2.441 4.071 -4.552

SMILES: C=C[C@H](CO)S/C=C/c1ccc(C(F)(F)F)cc1